Computed vibrations of COc1c(F)cccc1S, C7H7FOS (isolated molecules, harmonic)

Vibrational wavenumbers, cm⁻¹: 67, 107, 163, 188, 233, 234, 256, 314, 376, 406, 472, 554, 564, 576, 640, 751, 789, 808, 892, 900, 945, 979, 1044, 1091, 1171, 1183, 1197, 1228, 1264, 1300, 1309, 1470, 1496, 1503, 1514, 1519, 1626, 1645, 2714, 3036, 3117, 3159, 3190, 3206, 3222
Zero-point energy: 325.5 kJ/mol
Entropy at 298.15 K (vibrations below 60 cm^-1 counted as 60): 403.7 J/(mol K)
Rotational constants (GHz): 1.506, 1.139, 0.676